Isomers (computed, isolated molecules, 298.15 K)

C5H11NO3S (±0.009 eV)

isomer	ΔH relative to the lowest isomer listed (eV)
CS(=O)(=O)[C@H]1CO[C@H](N)C1	0.008
CS(=O)(=O)[C@H]1CO[C@@H](N)C1	0.000

C15H14FNO (±0.012 eV)

isomer	ΔH relative to the lowest isomer listed (eV)
O/N=C(/CCc1ccccc1)c1ccc(F)cc1	0.114
O/N=C(\CCc1ccccc1)c1ccc(F)cc1	0.000

C12H21N3O3S (±0.04 eV)

isomer	ΔH relative to the lowest isomer listed (eV)
C=C[C@H]1OCS[C@H]2CN(CC(=O)O)CN[C@@H]2[C@H]1NC	1.896
O=C(CC(=O)N[C@H]1CCSCCO1)N[C@@H]1CCCN1	0.000
C[C@]1(CS[C@@H]2C[C@H](/C=N/O)CN2C(=O)O)CCNC1	1.411
CO[C@H]1[C@H]([C@H](O)C(C)C)[C@@]1(O)CCCc1nnsn1	2.482
O=C(O[C@H]1CSC[C@H]2NCNCC[C@H]21)[C@H]1CCON1	2.371

C8H14ClN3O (±0.02 eV)

isomer	ΔH relative to the lowest isomer listed (eV)
C[C@](CCl)(CNO)Cc1cn[nH]c1	2.169
Cc1oc(N[C@H](Cl)C(C)C)nc1N	0.000